Conformers, computed (gas phase, atoms numbered as in the SMILES, hydrogens last, from a machine-learned potential, ±0.004 eV)

**CN(C)[C@@H]1C[C@H]([N+](=O)[O-])CCC1=O**

conformer	shape	ΔE (eV)
1	C1-N2-C4-C5 64°; C5-C6-N7-O8 -60°	0.000
2	C1-N2-C4-C5 -73°; C5-C6-N7-O8 -62°	0.045
3	C1-N2-C4-C5 -170°; C5-C6-N7-O8 118°	0.067
4	C1-N2-C4-C5 69°; C5-C6-N7-O8 103°	0.108
5	C1-N2-C4-C5 -176°; C5-C6-N7-O8 -65°	0.151

**CN(C)[C@@H]1C[C@@H](c2ccccc2)CCC1=O**

conformer	shape	ΔE (eV)
1	C1-N2-C4-C5 -58°; C5-C6-C7-C8 60°	0.000
2	C1-N2-C4-C5 53°; C5-C6-C7-C8 -11°	0.186
3	C1-N2-C4-C5 -53°; C5-C6-C7-C8 -9°	0.204
4	C1-N2-C4-C5 -169°; C5-C6-C7-C8 65°	0.213
5	C1-N2-C4-C5 -163°; C5-C6-C7-C8 58°	0.242

**CN(C)[C@@H]1CCC(=O)[C@H](C(=O)O)C1**

conformer	shape	ΔE (eV)
1	C1-N2-C4-C5 -170°; C7-C9-C10-O11 -176°; C9-C10-O12-H26 177°	0.000
2	C1-N2-C4-C5 -176°; C7-C9-C10-O11 -155°; C9-C10-O12-H26 -11°; hydrogen bond O12-H···O8 1.67 Å	0.017
3	C1-N2-C4-C5 71°; C7-C9-C10-O11 178°; C9-C10-O12-H26 1°; hydrogen bond O12-H···O8 1.71 Å	0.028
4	C1-N2-C4-C5 178°; C7-C9-C10-O11 179°; C9-C10-O12-H26 -1°; hydrogen bond O12-H···O8 1.71 Å	0.034
5	C1-N2-C4-C5 72°; C7-C9-C10-O11 -98°; C9-C10-O12-H26 -176°	0.057

**CN(C)[C@@H]1CCC(=O)[C@H](C(C)(C)C)C1**

conformer	shape	ΔE (eV)
1	C1-N2-C4-C5 -161°; C7-C9-C10-C11 -65°	0.000
2	C1-N2-C4-C5 -72°; C7-C9-C10-C11 175°	0.005
3	C1-N2-C4-C5 -180°; C7-C9-C10-C11 -52°	0.087
4	C1-N2-C4-C5 77°; C7-C9-C10-C11 -53°	0.095